Bonds broken and formed, computed (gas phase, 298.15 K, bond dissociation enthalpies in kJ/mol, machine-learned potential, ±2 kJ/mol):

COC(=O)CC(=O)CC(=O)O + OO -> COC(=O)O + O=C(O)CC(=O)CO; broken C-C in COC(=O)CC(=O)CC(=O)O 365.8, O-O in OO 209.5; formed C-O in COC(=O)O 468.3, C-O in O=C(O)CC(=O)CO 373.9; ΔH 575.3 - 842.2 = -266.9 kJ/mol